# Calculated tautomers (gas phase, 298.15 K, ±0.3 to 0.7 kcal/mol)

tautomer A	tautomer B	ΔH (A to B) (kcal/mol)	ΔG (A to B) (kcal/mol)
CS(=O)(=O)C1=CC(C(=O)O)N=N1	CS(=O)(=O)c1cc(C(=O)O)[nH]n1	-34.1	-33.6
CS(=O)(=O)C1=CC(=C(O)O)N=N1	CS(=O)(=O)c1cc(C(=O)O)[nH]n1	-29.9	-30.1
CS(=O)(=O)c1cc(C(=O)O)n[nH]1	CS(=O)(=O)c1cc(C(=O)O)[nH]n1	-1.7	-1.7
C=C(O)C(=C=O)Cc1ccncc1	CC(=O)C(=C=O)Cc1ccncc1	-15.7	-16.4
C=C(O)N=C1CC=C([N+](=O)[O-])O1	CC(=O)Nc1ccc([N+](=O)[O-])o1	-31.9	-32.6
CC(=O)N=C1CC=C([N+](=O)[O-])O1	CC(=O)Nc1ccc([N+](=O)[O-])o1	-14.8	-15.1
CC(O)=Nc1ccc([N+](=O)[O-])o1	CC(=O)Nc1ccc([N+](=O)[O-])o1	-7.0	-7.7
C=C(O)Nc1ccc([N+](=O)[O-])o1	CC(=O)Nc1ccc([N+](=O)[O-])o1	-23.7	-24.1
C=C(O)OOC(=O)CC(C)(C)C	CC(=O)OOC(=O)CC(C)(C)C	-23.5	-24.4
CC(=O)OOC(O)=CC(C)(C)C	CC(=O)OOC(=O)CC(C)(C)C	-22.9	-22.7
S=C1CC(Br)=NN1	Sc1cc(Br)n[nH]1	-7.8	-8.0
SC1=NN=C(Br)C1	Sc1cc(Br)n[nH]1	-16.3	-16.4
Sc1cc(Br)[nH]n1	Sc1cc(Br)n[nH]1	-0.9	-0.8
S=c1cc(Br)[nH][nH]1	Sc1cc(Br)n[nH]1	-12.8	-13.4
CC(O)=NC1CCCC(CN)C1	CC(=O)NC1CCCC(CN)C1	-13.6	-14.1
C=C(O)NC1CCCC(CN)C1	CC(=O)NC1CCCC(CN)C1	-26.4	-27.5
CN(C)c1ccc2[nH]c(C(F)(F)F)nc2c1	CN(C)c1ccc2nc(C(F)(F)F)[nH]c2c1	-0.6	-0.7
OC(C=CC(O)c1ccc(Cl)cc1)=C1CC1	O=C(C=CC(O)c1ccc(Cl)cc1)C1CC1	-21.0	-20.1